Proton affinities (computed, gas phase, 298.15 K, ±0.5 kcal/mol)

C#Cc1cocc1C#N:

ion formed: atom, proton affinity (kcal/mol)
C#Cc1cocc1C#[NH+]: N, 191.2

C#Cc1cocc1CN:

C#Cc1cocc1C[NH3+]: N, 221.5

C#Cc1cocc1CO:

C#Cc1cocc1C[OH2+]: O, 193.9

C=Cc1cocc1C#N:

C=Cc1cocc1C#[NH+]: N, 191.8